**Acidities of C#Cc1csc(CN)n1, computed (gas phase, 298.15 K, ±2 kJ/mol)**

ion formed	atom	deprotonation enthalpy (kJ/mol)
[C-]#Cc1csc(CN)n1	C	1541
C#Cc1csc(C[NH-])n1	N	1581